# Computed isomers (gas phase, 298.15 K)

## C8H12O4S2 (±0.03 eV)

isomer: enthalpy above the lowest of these (eV)
C=C[C@@H](S/C=C/CC(=O)O)S(C)(=O)=O: 0.000
C=C[C@@H](S/C=C\C(=O)OC)S(C)(=O)=O: 0.327
C=C[C@@H](S/C=C\OC(C)=O)S(C)(=O)=O: 0.370
C=C[C@@H](S/C=C/S(C)(=O)=O)C(=O)OC: 0.553

## C11H22N2O (±0.01 eV)

CN[C@@H]1CCC[C@@H]2NC[C@@H](CCO)[C@H]21: 0.000
CN[C@@H]1CCC[C@@H]2NC[C@H](CCO)[C@H]21: 0.025
CN[C@@H]1CCC[C@@H]2NC[C@@H](CCO)[C@@H]21: 0.031
CN[C@@H]1CCC[C@@H]2NC[C@H](CCO)[C@@H]21: 0.091